## Calculated conformers (isolated molecules, atoms numbered as in the SMILES, hydrogens last, machine-learned potential, ±0.004 eV)

### C#C[C@]12NC[C@H](C=C)C[C@@H]1NCO2

conformer: shape | ΔE (eV)
1: C5-C6-C7-C8 118°; C2 on C3 axial; O13 on C3 equatorial; C7 on C6 equatorial; N11 on C10 equatorial | 0.000
2: C5-C6-C7-C8 -124°; C2 on C3 axial; O13 on C3 equatorial; C7 on C6 equatorial; N11 on C10 equatorial | 0.016
3: C5-C6-C7-C8 117°; C2 on C3 axial; O13 on C3 equatorial; C7 on C6 equatorial; N11 on C10 equatorial | 0.083
4: C5-C6-C7-C8 -123°; C2 on C3 axial; O13 on C3 equatorial; C7 on C6 equatorial; N11 on C10 equatorial | 0.103
5: C5-C6-C7-C8 117°; C2 on C3 axial; O13 on C3 equatorial; C7 on C6 equatorial; N11 on C10 equatorial | 0.168

### C#C[C@]12NC[C@@H](C=C)C[C@H]1NCO2

1: C5-C6-C7-C8 -119°; C2 on C3 equatorial; O13 on C3 axial; C7 on C6 equatorial; N11 on C10 equatorial | 0.000
2: C5-C6-C7-C8 2°; C2 on C3 equatorial; O13 on C3 axial; C7 on C6 equatorial; N11 on C10 equatorial | 0.023
3: C5-C6-C7-C8 -116° | 0.115
4: C5-C6-C7-C8 -119°; C2 on C3 equatorial; O13 on C3 axial; C7 on C6 equatorial; N11 on C10 equatorial | 0.129
5: C5-C6-C7-C8 119°; C2 on C3 equatorial; O13 on C3 axial; C7 on C6 equatorial; N11 on C10 equatorial | 0.140

### C#C[C@]12NCC[C@H]1NCC2(C)C

1: differs in other angles | 0.000
2: differs in other angles | 0.057
3: differs in other angles | 0.157